**Calculated bond lengths and angles (gas phase, atoms numbered as in the SMILES, hydrogens last)**

**c1ccc2c(c1)O[C@@H](CNc1cnno1)N[C@H]1COCC[C@H]21**

{"bond": "C1:C2", "length_angstrom": 1.388}
{"bond": "C2:C3", "length_angstrom": 1.391}
{"bond": "C3:C4", "length_angstrom": 1.398}
{"bond": "C4:C5", "length_angstrom": 1.400}
{"bond": "C5:C6", "length_angstrom": 1.388}
{"bond": "C5-O7", "length_angstrom": 1.378}
{"bond": "O7-C8", "length_angstrom": 1.438}
{"bond": "C8-C9", "length_angstrom": 1.521}
{"bond": "C9-N10", "length_angstrom": 1.448}
{"bond": "N10-C11", "length_angstrom": 1.361}
{"bond": "C11:C12", "length_angstrom": 1.371}
{"bond": "C12:N13", "length_angstrom": 1.368}
{"bond": "N13:N14", "length_angstrom": 1.243}
{"bond": "N14:O15", "length_angstrom": 1.490}
{"bond": "C8-N16", "length_angstrom": 1.421}
{"bond": "N16-C17", "length_angstrom": 1.459}
{"bond": "C17-C18", "length_angstrom": 1.529}
{"bond": "C18-O19", "length_angstrom": 1.405}
{"bond": "O19-C20", "length_angstrom": 1.415}
{"bond": "C20-C21", "length_angstrom": 1.513}
{"bond": "C21-C22", "length_angstrom": 1.530}
{"bond": "C6:C1", "length_angstrom": 1.388}
{"bond": "O15:C11", "length_angstrom": 1.321}
{"bond": "C22-C17", "length_angstrom": 1.545}
{"bond": "C22-C4", "length_angstrom": 1.520}
{"bond": "C1-H23", "length_angstrom": 1.080}
{"bond": "C2-H24", "length_angstrom": 1.080}
{"bond": "C3-H25", "length_angstrom": 1.079}
{"bond": "C6-H26", "length_angstrom": 1.081}
{"bond": "C8-H27", "length_angstrom": 1.094}
{"bond": "C9-H28", "length_angstrom": 1.090}
{"bond": "C9-H29", "length_angstrom": 1.088}
{"bond": "N10-H30", "length_angstrom": 1.008}
{"bond": "C12-H31", "length_angstrom": 1.072}
{"bond": "N16-H32", "length_angstrom": 1.015}
{"bond": "C17-H33", "length_angstrom": 1.094}
{"bond": "C18-H34", "length_angstrom": 1.102}
{"bond": "C18-H35", "length_angstrom": 1.087}
{"bond": "C20-H36", "length_angstrom": 1.098}
{"bond": "C20-H37", "length_angstrom": 1.088}
{"bond": "C21-H38", "length_angstrom": 1.092}
{"bond": "C21-H39", "length_angstrom": 1.092}
{"bond": "C22-H40", "length_angstrom": 1.098}

{"angle": "C2-C1-C6", "value_degrees": 119.3}
{"angle": "C1-C2-C3", "value_degrees": 120.1}
{"angle": "C2-C3-C4", "value_degrees": 121.9}
{"angle": "C3-C4-C5", "value_degrees": 116.6}
{"angle": "C3-C4-C22", "value_degrees": 122.4}
{"angle": "C5-C4-C22", "value_degrees": 120.9}
{"angle": "C4-C5-C6", "value_degrees": 122.1}
{"angle": "C4-C5-O7", "value_degrees": 120.8}
{"angle": "C6-C5-O7", "value_degrees": 117.1}
{"angle": "C5-C6-C1", "value_degrees": 120.0}
{"angle": "C5-O7-C8", "value_degrees": 113.6}
{"angle": "O7-C8-C9", "value_degrees": 105.2}
{"angle": "O7-C8-N16", "value_degrees": 114.2}
{"angle": "C9-C8-N16", "value_degrees": 109.9}

**C[P@@H]c1ccncc1**

{"bond": "C1-P2", "length_angstrom": 1.845}
{"bond": "P2-C3", "length_angstrom": 1.826}
{"bond": "C3:C4", "length_angstrom": 1.394}
{"bond": "C4:C5", "length_angstrom": 1.391}
{"bond": "C5:N6", "length_angstrom": 1.335}
{"bond": "N6:C7", "length_angstrom": 1.336}
{"bond": "C7:C8", "length_angstrom": 1.389}
{"bond": "C8:C3", "length_angstrom": 1.396}
{"bond": "C1-H9", "length_angstrom": 1.089}
{"bond": "C1-H10", "length_angstrom": 1.087}
{"bond": "C1-H11", "length_angstrom": 1.089}
{"bond": "P2-H12", "length_angstrom": 1.412}
{"bond": "C4-H13", "length_angstrom": 1.081}
{"bond": "C5-H14", "length_angstrom": 1.083}
{"bond": "C7-H15", "length_angstrom": 1.082}
{"bond": "C8-H16", "length_angstrom": 1.082}

{"angle": "C1-P2-C3", "value_degrees": 99.6}
{"angle": "P2-C3-C4", "value_degrees": 123.6}
{"angle": "P2-C3-C8", "value_degrees": 119.4}
{"angle": "C4-C3-C8", "value_degrees": 117.0}
{"angle": "C3-C4-C5", "value_degrees": 119.3}
{"angle": "C4-C5-N6", "value_degrees": 123.9}
{"angle": "C5-N6-C7", "value_degrees": 116.6}
{"angle": "N6-C7-C8", "value_degrees": 123.9}
{"angle": "C7-C8-C3", "value_degrees": 119.4}

**O=C(Oc1ccccc1)C(=O)OC(F)(F)F**

{"bond": "O1=C2", "length_angstrom": 1.194}
{"bond": "C2-O3", "length_angstrom": 1.335}
{"bond": "O3-C4", "length_angstrom": 1.402}
{"bond": "C4:C5", "length_angstrom": 1.385}
{"bond": "C5:C6", "length_angstrom": 1.390}
{"bond": "C6:C7", "length_angstrom": 1.391}
{"bond": "C7:C8", "length_angstrom": 1.390}
{"bond": "C8:C9", "length_angstrom": 1.390}
{"bond": "C2-C10", "length_angstrom": 1.534}
{"bond": "C10=O11", "length_angstrom": 1.187}
{"bond": "C10-O12", "length_angstrom": 1.366}
{"bond": "O12-C13", "length_angstrom": 1.376}
{"bond": "C13-F14", "length_angstrom": 1.321}
{"bond": "C13-F15", "length_angstrom": 1.320}
{"bond": "C13-F16", "length_angstrom": 1.316}
{"bond": "C9:C4", "length_angstrom": 1.383}
{"bond": "C5-H17", "length_angstrom": 1.079}
{"bond": "C6-H18", "length_angstrom": 1.080}
{"bond": "C7-H19", "length_angstrom": 1.080}
{"bond": "C8-H20", "length_angstrom": 1.080}
{"bond": "C9-H21", "length_angstrom": 1.080}

{"angle": "O1-C2-O3", "value_degrees": 128.0}
{"angle": "O1-C2-C10", "value_degrees": 123.6}
{"angle": "O3-C2-C10", "value_degrees": 108.4}
{"angle": "C2-O3-C4", "value_degrees": 118.1}
{"angle": "O3-C4-C5", "value_degrees": 121.4}
{"angle": "O3-C4-C9", "value_degrees": 116.2}
{"angle": "C5-C4-C9", "value_degrees": 122.3}
{"angle": "C4-C5-C6", "value_degrees": 118.3}
{"angle": "C5-C6-C7", "value_degrees": 120.5}
{"angle": "C6-C7-C8", "value_degrees": 120.0}
{"angle": "C7-C8-C9", "value_degrees": 120.2}
{"angle": "C8-C9-C4", "value_degrees": 118.7}
{"angle": "C2-C10-O11", "value_degrees": 125.6}
{"angle": "C2-C10-O12", "value_degrees": 108.3}

**OCC/C=C/c1ccco1**

{"bond": "O1-C2", "length_angstrom": 1.415}
{"bond": "C2-C3", "length_angstrom": 1.526}
{"bond": "C3-C4", "length_angstrom": 1.495}
{"bond": "C4=C5", "length_angstrom": 1.340}
{"bond": "C5-C6", "length_angstrom": 1.444}
{"bond": "C6:C7", "length_angstrom": 1.363}
{"bond": "C7:C8", "length_angstrom": 1.429}
{"bond": "C8:C9", "length_angstrom": 1.355}
{"bond": "C9:O10", "length_angstrom": 1.360}
{"bond": "O10:C6", "length_angstrom": 1.364}
{"bond": "O1-H11", "length_angstrom": 0.961}
{"bond": "C2-H12", "length_angstrom": 1.095}
{"bond": "C2-H13", "length_angstrom": 1.088}
{"bond": "C3-H14", "length_angstrom": 1.091}
{"bond": "C3-H15", "length_angstrom": 1.093}
{"bond": "C4-H16", "length_angstrom": 1.085}
{"bond": "C5-H17", "length_angstrom": 1.084}
{"bond": "C7-H18", "length_angstrom": 1.076}
{"bond": "C8-H19", "length_angstrom": 1.075}
{"bond": "C9-H20", "length_angstrom": 1.074}

{"angle": "O1-C2-C3", "value_degrees": 112.0}
{"angle": "C2-C3-C4", "value_degrees": 110.9}
{"angle": "C3-C4-C5", "value_degrees": 123.8}
{"angle": "C4-C5-C6", "value_degrees": 125.0}
{"angle": "C5-C6-C7", "value_degrees": 131.8}
{"angle": "C5-C6-O10", "value_degrees": 118.4}
{"angle": "C7-C6-O10", "value_degrees": 109.9}
{"angle": "C6-C7-C8", "value_degrees": 106.5}
{"angle": "C7-C8-C9", "value_degrees": 105.9}
{"angle": "C8-C9-O10", "value_degrees": 110.8}
{"angle": "C9-O10-C6", "value_degrees": 106.9}

**SC/N=C/Oc1ccccc1**

{"bond": "S1-C2", "length_angstrom": 1.815}
{"bond": "C2-N3", "length_angstrom": 1.443}
{"bond": "N3=C4", "length_angstrom": 1.260}
{"bond": "C4-O5", "length_angstrom": 1.347}
{"bond": "O5-C6", "length_angstrom": 1.394}
{"bond": "C6:C7", "length_angstrom": 1.386}
{"bond": "C7:C8", "length_angstrom": 1.389}
{"bond": "C8:C9", "length_angstrom": 1.392}
{"bond": "C9:C10", "length_angstrom": 1.389}
{"bond": "C10:C11", "length_angstrom": 1.391}
{"bond": "C11:C6", "length_angstrom": 1.383}
{"bond": "S1-H12", "length_angstrom": 1.338}
{"bond": "C2-H13", "length_angstrom": 1.095}
{"bond": "C2-H14", "length_angstrom": 1.086}
{"bond": "C4-H15", "length_angstrom": 1.089}
{"bond": "C7-H16", "length_angstrom": 1.080}
{"bond": "C8-H17", "length_angstrom": 1.081}
{"bond": "C9-H18", "length_angstrom": 1.080}
{"bond": "C10-H19", "length_angstrom": 1.080}
{"bond": "C11-H20", "length_angstrom": 1.080}

{"angle": "S1-C2-N3", "value_degrees": 111.8}
{"angle": "C2-N3-C4", "value_degrees": 116.0}
{"angle": "N3-C4-O5", "value_degrees": 124.1}
{"angle": "C4-O5-C6", "value_degrees": 117.6}
{"angle": "O5-C6-C7", "value_degrees": 120.3}
{"angle": "O5-C6-C11", "value_degrees": 117.8}
{"angle": "C7-C6-C11", "value_degrees": 121.8}
{"angle": "C6-C7-C8", "value_degrees": 118.8}
{"angle": "C7-C8-C9", "value_degrees": 120.4}
{"angle": "C8-C9-C10", "value_degrees": 119.9}
{"angle": "C9-C10-C11", "value_degrees": 120.2}
{"angle": "C10-C11-C6", "value_degrees": 119.0}

**CP(C)n1cccn1**

{"bond": "C1-P2", "length_angstrom": 1.825}
{"bond": "P2-C3", "length_angstrom": 1.825}
{"bond": "P2-N4", "length_angstrom": 1.741}
{"bond": "N4:C5", "length_angstrom": 1.361}
{"bond": "C5:C6", "length_angstrom": 1.373}
{"bond": "C6:C7", "length_angstrom": 1.410}
{"bond": "C7:N8", "length_angstrom": 1.326}
{"bond": "N8:N4", "length_angstrom": 1.358}
{"bond": "C1-H9", "length_angstrom": 1.090}
{"bond": "C1-H10", "length_angstrom": 1.088}
{"bond": "C1-H11", "length_angstrom": 1.089}
{"bond": "C3-H12", "length_angstrom": 1.090}
{"bond": "C3-H13", "length_angstrom": 1.088}
{"bond": "C3-H14", "length_angstrom": 1.088}
{"bond": "C5-H15", "length_angstrom": 1.076}
{"bond": "C6-H16", "length_angstrom": 1.074}
{"bond": "C7-H17", "length_angstrom": 1.077}

{"angle": "C1-P2-C3", "value_degrees": 99.3}
{"angle": "C1-P2-N4", "value_degrees": 99.2}
{"angle": "C3-P2-N4", "value_degrees": 99.3}
{"angle": "P2-N4-C5", "value_degrees": 125.7}
{"angle": "P2-N4-N8", "value_degrees": 122.9}
{"angle": "C5-N4-N8", "value_degrees": 111.4}
{"angle": "N4-C5-C6", "value_degrees": 107.5}
{"angle": "C5-C6-C7", "value_degrees": 104.2}
{"angle": "C6-C7-N8", "value_degrees": 112.0}
{"angle": "C7-N8-N4", "value_degrees": 104.9}